Reaction thermochemistry (computed, isolated molecules, 298.15 K, machine-learned potential, ±3 kJ/mol)

reaction: reaction enthalpy (kJ/mol)
CS(=O)(=O)CSCc1ccccc1 + C ⇌ CSCS(C)(=O)=O + Cc1ccccc1: 23
CS(=O)CSCB(O)O + ClCl ⇌ CS(=O)C(Cl)SCB(O)O + Cl: -107
CS(=O)CSCC(F)(F)F + C ⇌ CCSCS(C)=O + FC(F)F: 33
CS(=O)CSCCCl + O ⇌ CS(=O)CSCCO + Cl: 11
CS(=O)CSCOc1ccccc1 + ClCl ⇌ CS(=O)CSCOc1ccccc1Cl + Cl: -114
CS(=O)CSC[N+](=O)[O-] + ClCl ⇌ CS(=O)C(Cl)SC[N+](=O)[O-] + Cl: -103
CSCB(O)O + ClCl ⇌ OB(O)CSCCl + Cl: -113
CSCCc1ccccc1 + C ⇌ CCSC + Cc1ccccc1: 14
CSCCl + OO ⇌ CS(=O)CCl + O: -210
CSCF + ClCl ⇌ CSC(F)Cl + Cl: -119
CSCS(C)(=O)=O + OO ⇌ CS(=O)CS(C)(=O)=O + O: -207
CSCS(C)=O + ClCl ⇌ CSCS(=O)CCl + Cl: -102